## Computed bond lengths and angles of CS[C@@H]1CC[C@@H]1C1CC1 (isolated molecules, atoms numbered as in the SMILES, hydrogens last)

bond,length (Å)
C1-S2,1.800
S2-C3,1.791
C3-C4,1.540
C4-C5,1.545
C5-C6,1.551
C6-C7,1.498
C7-C8,1.500
C8-C9,1.506
C6-C3,1.562
C9-C7,1.502

angle,value (degrees)
C1-S2-C3,99.4
S2-C3-C4,115.4
S2-C3-C6,121.7
C4-C3-C6,88.9
C3-C4-C5,88.2
C4-C5-C6,89.1
C5-C6-C7,113.5
C5-C6-C3,87.2
C7-C6-C3,115.0
C6-C7-C8,119.7
C6-C7-C9,118.7
C8-C7-C9,60.2
C7-C8-C9,60.0
C8-C9-C7,59.8